## Electron affinities of radicals, calculated (isolated molecules, 298.15 K, ±0.02 eV)

radical: anion, electron affinity (eV)
- O=C(O)c1cocc1[S]: O=C(O)c1cocc1[S-], 3.125